**Bond dissociation enthalpies, computed (gas phase, 298.15 K, some bonds left out, machine-learned potential, ±0.5 kcal/mol)**

CS(=O)(=O)N1CCC(O)CC1:

bond: radicals formed, bond dissociation enthalpy (kcal/mol)
- O-H: CS(=O)(=O)N1CCC([O])CC1 + [H] (hydrogen atom), 106.4
- C-H: [CH2]S(=O)(=O)N1CCC(O)CC1 + [H] (hydrogen atom), 103.5
- C-H: CS(=O)(=O)N1C[CH]C(O)CC1 + [H] (hydrogen atom), 101.5
- C-O: CS(=O)(=O)N1CC[CH]CC1 + [OH] (hydroxyl radical), 96.1
- C-H: CS(=O)(=O)N1CC[C](O)CC1 + [H] (hydrogen atom), 95.9
- C-H: CS(=O)(=O)N1[CH]CC(O)CC1 + [H] (hydrogen atom), 94.9
- C-S: [CH3] (methyl radical) + O=[S](=O)N1CCC(O)CC1, 73.6
- N-S: C[S](=O)=O + OC1CC[N]CC1, 72.9

CS(=O)(=O)N1CCCCC1:

- C-H: [CH2]S(=O)(=O)N1CCCCC1 + [H] (hydrogen atom), 103.4
- C-H: CS(=O)(=O)N1C[CH]CCC1 + [H] (hydrogen atom), 100.8
- C-H: CS(=O)(=O)N1CC[CH]CC1 + [H] (hydrogen atom), 99.5
- C-H: CS(=O)(=O)N1[CH]CCCC1 + [H] (hydrogen atom), 96.3
- C-S: [CH3] (methyl radical) + O=[S](=O)N1CCCCC1, 73.4
- N-S: C[S](=O)=O + C1CC[N]CC1, 72.8

CSC1CCN(Br)CC1:

- C-H: CSC1[CH]CN(Br)CC1 + [H] (hydrogen atom), 100.8
- C-H: [CH2]SC1CCN(Br)CC1 + [H] (hydrogen atom), 93.5
- C-H: CS[C]1CCN(Br)CC1 + [H] (hydrogen atom), 92.6
- C-S: [CH3] (methyl radical) + [S]C1CCN(Br)CC1, 73.9
- C-S: C[S] + BrN1CC[CH]CC1, 72.6
- Br-N: CSC1CC[N]CC1 + [Br] (bromine atom), 49.0

CSC1CCN(C#N)CC1:

- C-N: CSC1CC[N]CC1 + [C]#N, 111.0
- C-H: CSC1[CH]CN(C#N)CC1 + [H] (hydrogen atom), 99.6
- C-H: CSC1C[CH]N(C#N)CC1 + [H] (hydrogen atom), 94.6
- C-H: [CH2]SC1CCN(C#N)CC1 + [H] (hydrogen atom), 93.9
- C-H: CS[C]1CCN(C#N)CC1 + [H] (hydrogen atom), 92.6
- C-S: [CH3] (methyl radical) + N#CN1CCC([S])CC1, 74.1
- C-S: C[S] + N#CN1CC[CH]CC1, 72.2